# Conformers (computed, isolated molecules, atoms numbered as in the SMILES, hydrogens last, ±0.1 kcal/mol)

## NC/C=C\C(=O)CCc1ccccc1

conformer: shape | relative energy (kcal/mol)
- 1: H15-N1-C2-C3 -72°; N1-C2-C3-C4 137°; C3-C4-C5-O6 33°; C4-C5-C7-C8 119°; C5-C7-C8-C9 -58° | 0.00
- 2: H15-N1-C2-C3 54°; N1-C2-C3-C4 81°; C3-C4-C5-O6 -22°; C4-C5-C7-C8 -162°; C5-C7-C8-C9 73° | 0.09
- 3: H15-N1-C2-C3 53°; N1-C2-C3-C4 80°; C3-C4-C5-O6 -20°; C4-C5-C7-C8 -180°; C5-C7-C8-C9 179° | 0.33
- 4: H15-N1-C2-C3 -63°; N1-C2-C3-C4 82°; C3-C4-C5-O6 -27°; C4-C5-C7-C8 -126°; C5-C7-C8-C9 62° | 0.34
- 5: H15-N1-C2-C3 171°; N1-C2-C3-C4 159°; C3-C4-C5-O6 15°; C4-C5-C7-C8 180°; C5-C7-C8-C9 -178° | 0.50

## O=C(N[C@@H]1C[C@@H](O)O[C@@H](S)O1)[C@@H]1CCN[C@]2(O)CSCC[C@]12O

- 1: O1-C2-N3-C4 -6°; C2-N3-C4-C5 50°; C5-C6-O7-H29 179°; O8-C9-S10-H31 -155°; O1-C2-C12-C13 3°; hydrogen bond N3-H···O23 2.01 Å; hydrogen bond O17-H···O23 1.99 Å | 0.00
- 2: O1-C2-N3-C4 16°; C2-N3-C4-C5 -166°; C5-C6-O7-H29 61°; O8-C9-S10-H31 97°; O1-C2-C12-C13 7°; hydrogen bond N3-H···O23 1.96 Å; hydrogen bond O23-H···O17 1.93 Å | 2.81
- 3: O1-C2-N3-C4 -178°; C2-N3-C4-C5 -161°; C5-C6-O7-H29 59°; O8-C9-S10-H31 59°; O1-C2-C12-C13 42° | 4.14
- 4: O1-C2-N3-C4 10°; C2-N3-C4-C5 -163°; C5-C6-O7-H29 179°; O8-C9-S10-H31 94°; O1-C2-C12-C13 120°; hydrogen bond O23-H···O17 1.84 Å | 5.20
- 5: O1-C2-N3-C4 16°; C2-N3-C4-C5 -160°; C5-C6-O7-H29 -179°; O8-C9-S10-H31 -178°; O1-C2-C12-C13 54°; hydrogen bond O23-H···O17 1.85 Å | 5.37

## O=C(N[C@@H]1C[C@@H](O)O[C@H](S)O1)[C@@H]1CCN[C@]2(O)CSCC[C@@]12O

- 1: O1-C2-N3-C4 -2°; C2-N3-C4-C5 -80°; C5-C6-O7-H29 3°; O8-C9-S10-H31 57°; O1-C2-C12-C13 -99°; N3 on C4 equatorial; O7 on C6 axial; S10 on C9 equatorial; C2 on C12 equatorial; O17 on C16 axial; C18 on C16 equatorial; C21 on C22 equatorial; O23 on C22 axial; N15 on C16 equatorial; O17 on C16 axial; O23 on C22 axial; C12 on C22 equatorial; hydrogen bond N3-H···O23 1.99 Å; hydrogen bond O23-H···N15 2.16 Å | 0.00
- 2: O1-C2-N3-C4 9°; C2-N3-C4-C5 -156°; C5-C6-O7-H29 -175°; O8-C9-S10-H31 67°; O1-C2-C12-C13 72°; hydrogen bond O23-H···O1 1.90 Å | 1.22
- 3: O1-C2-N3-C4 8°; C2-N3-C4-C5 -157°; C5-C6-O7-H29 60°; O8-C9-S10-H31 -168°; O1-C2-C12-C13 70°; hydrogen bond O23-H···O1 1.90 Å | 3.18
- 4: O1-C2-N3-C4 0°; C2-N3-C4-C5 -72°; C5-C6-O7-H29 52°; O8-C9-S10-H31 63°; O1-C2-C12-C13 76°; hydrogen bond O23-H···O1 1.89 Å | 3.65
- 5: O1-C2-N3-C4 11°; C2-N3-C4-C5 -86°; C5-C6-O7-H29 -178°; O8-C9-S10-H31 175°; O1-C2-C12-C13 -136°; N3 on C4 equatorial; O7 on C6 axial; S10 on C9 equatorial; C2 on C12 equatorial; O17 on C16 axial; C18 on C16 equatorial; C21 on C22 equatorial; O23 on C22 axial; N15 on C16 equatorial; O17 on C16 axial; O23 on C22 axial; C12 on C22 equatorial | 3.77